# Dissociation curves of C#C/C=C/Br and hydrogen cyanide, C#N, C···C (computed, gas phase, molecules kept rigid in the shapes that they have in contact, zero with the same shapes far apart, ±0.4 kJ/mol)

{"distance_angstrom": 3.04, "energy_kj_per_mol": -5}
{"distance_angstrom": 3.24, "energy_kj_per_mol": -11}
{"distance_angstrom": 3.44, "energy_kj_per_mol": -13}
{"distance_angstrom": 3.64, "energy_kj_per_mol": -12}
{"distance_angstrom": 3.84, "energy_kj_per_mol": -10}
{"distance_angstrom": 4.14, "energy_kj_per_mol": -8}
{"distance_angstrom": 4.44, "energy_kj_per_mol": -6}
{"distance_angstrom": 4.94, "energy_kj_per_mol": -3}
{"distance_angstrom": 5.44, "energy_kj_per_mol": -2}
{"distance_angstrom": 6.44, "energy_kj_per_mol": -1}
{"distance_angstrom": 7.44, "energy_kj_per_mol": 0}
{"distance_angstrom": 9.44, "energy_kj_per_mol": 0}